Weakest bonds of unstable molecules, computed (isolated molecules, 298.15 K, ±0.02 eV)

molecule,weakest bond,bond dissociation enthalpy (eV)
OOCCCc1ccccc1,O-O,1.929